Calculated electron affinities of radicals (isolated molecules, 298.15 K, from a machine-learned potential, ±0.02 eV)

radical	anion	electron affinity (eV)
[O]C1CCC(Cc2ccccc2)C1	[O-]C1CCC(Cc2ccccc2)C1	2.140
[O]C1CCC(Cl)C1	[O-]C1CCC(Cl)C1	2.242
[O]C1CCC(C(F)(F)F)C1	[O-]C1CCC(C(F)(F)F)C1	2.316